Proton affinities of CCNS(=O)(=O)Cc1ccccc1, calculated (gas phase, 298.15 K, machine-learned potential, ±0.6 kcal/mol):

ion formed,atom,proton affinity (kcal/mol)
CCNS(=O)(=[OH+])Cc1ccccc1,O,198.6